Conformers, calculated (isolated molecules, atoms numbered as in the SMILES, hydrogens last, machine-learned potential, ±0.1 kcal/mol)

CS[C@]1(Cl)C[C@H]2OCC[C@@]2(F)[C@@H]1C(N)=O

conformer: shape | energy above the lowest (kcal/mol)
1: C1-S2-C3-Cl4 57°; C10-C12-C13-N14 -127°; C12-C13-N14-H27 177° | 0.00
2: C1-S2-C3-Cl4 -58°; C10-C12-C13-N14 -40°; C12-C13-N14-H27 35° | 1.36
3: C1-S2-C3-Cl4 65°; C10-C12-C13-N14 126°; C12-C13-N14-H27 6° | 1.66
4: C1-S2-C3-Cl4 -54°; C10-C12-C13-N14 -18°; C12-C13-N14-H27 -8° | 2.09
5: C1-S2-C3-Cl4 -48°; C10-C12-C13-N14 -30°; C12-C13-N14-H27 179° | 2.12

CS[C@]1(Cl)C[C@@H]2OCC[C@]2(F)[C@H]1C(N)=O

1: C1-S2-C3-Cl4 -61°; C10-C12-C13-N14 66°; C12-C13-N14-H27 -175° | 0.00
2: C1-S2-C3-Cl4 -60°; C10-C12-C13-N14 61°; C12-C13-N14-H27 -175° | 0.39
3: C1-S2-C3-Cl4 66°; C10-C12-C13-N14 31°; C12-C13-N14-H27 9° | 1.34
4: C1-S2-C3-Cl4 -170°; C10-C12-C13-N14 48°; C12-C13-N14-H27 3° | 1.45
5: C1-S2-C3-Cl4 69°; C10-C12-C13-N14 -124°; C12-C13-N14-H27 -174° | 1.86